Relaxed molecules: calculated positions (bohr); atoms in no particular order

Positions:
H1 -2.768 -0.452 1.543
H2 -5.822 -7.483 -3.559
N3 -6.766 -4.687 -1.038
H4 -1.265 -6.434 -3.717
O5 3.273 3.408 0.526
H6 5.106 9.094 2.114
C7 4.255 5.182 2.117
H8 5.603 7.544 -0.833
C9 -2.529 -5.344 -2.537
C10 -5.877 -2.765 0.345
C11 4.380 7.688 0.813
C12 -1.623 -3.340 -1.091
H13 2.274 -3.837 -2.354
H14 -7.256 -1.772 1.483
C15 3.082 0.980 1.494
C16 1.077 -2.686 -1.154
H17 3.800 0.727 3.386
H18 2.506 8.219 0.154
C19 -3.367 -2.024 0.385
C20 -5.087 -5.933 -2.447
C21 2.094 -0.820 0.125
O22 4.909 4.738 4.240

Bonds of each atom but hydrogen, with their lengths:
N3: C10 2.529, C20 2.521
O5: C7 2.577, C15 2.621
C7: O5 2.577, C11 2.828, O22 2.265
C9: H4 2.044, C12 2.632, C20 2.626
C10: N3 2.529, H14 2.045, C19 2.617
C11: H6 2.049, C7 2.828, H8 2.056, H18 2.056
C12: C9 2.632, C16 2.779, C19 2.637
C15: O5 2.621, H17 2.039, C21 2.468
C16: C12 2.779, H13 2.049, C21 2.480
C19: H1 2.042, C10 2.617, C12 2.637
C20: H2 2.044, N3 2.521, C9 2.626
C21: C15 2.468, C16 2.480
O22: C7 2.265

Double bonds: C7=O22, C15=C21, C16=C21
Aromatic bonds: N3:C10, N3:C20, C9:C12, C9:C20, C10:C19, C12:C19

SMILES: CC(=O)OC=C=Cc1ccncc1

Atoms in the order of the SMILES: C11, C7, O22, O5, C15, C21, C16, C12, C9, C20, N3, C10, C19

Positions:
H1 1.868 8.165 1.207
H2 -5.094 0.833 -2.625
H3 0.780 -2.742 4.682
C4 5.009 7.551 -2.690
H5 -5.769 3.488 0.991
H6 -1.032 4.966 2.957
H7 4.441 2.809 -4.286
C8 1.603 1.478 -1.711
C9 0.309 -3.773 2.980
H10 1.561 -0.395 -2.521
N11 6.359 9.059 -3.526
C12 -1.641 -3.920 -1.107
H13 -1.941 0.540 3.451
C14 3.234 3.275 -2.705
C15 -1.059 -2.561 1.078
C16 0.492 -7.601 0.522
C17 1.077 -6.269 2.711
H18 2.136 -7.172 4.207
H19 -1.340 -7.438 -3.091
C20 -1.818 0.171 1.418
C21 1.786 6.296 0.392
H22 1.087 -9.541 0.307
C23 0.162 4.487 1.366
C24 3.331 5.691 -1.660
C25 0.042 2.057 0.336
C26 -0.869 -6.418 -1.386
Si27 -5.086 0.913 0.161
H28 -6.932 -0.923 1.162
H29 -2.699 -3.027 -2.614

Bonds of each atom but hydrogen, with their lengths:
C4: N11 2.190, C24 2.709
C8: H10 2.041, C14 2.622, C25 2.639
C9: H3 2.045, C15 2.638, C17 2.625
N11: C4 2.190
C12: C15 2.638, C26 2.629, H29 2.046
C14: H7 2.043, C8 2.622, C24 2.634
C15: C9 2.638, C12 2.638, C20 2.856
C16: C17 2.628, H22 2.041, C26 2.625
C17: C9 2.625, C16 2.628, H18 2.043
C20: H13 2.070, C15 2.856, C25 2.861, Si27 3.579
C21: H1 2.041, C23 2.619, C24 2.639
C23: H6 2.046, C21 2.619, C25 2.642
C24: C4 2.709, C14 2.634, C21 2.639
C25: C8 2.639, C20 2.861, C23 2.642
C26: C12 2.629, C16 2.625, H19 2.042
Si27: H2 2.787, H5 2.790, C20 3.579, H28 2.789

Triple bond: C4#N11
Aromatic bonds: C8:C14, C8:C25, C9:C15, C9:C17, C12:C15, C12:C26, C14:C24, C16:C17, C16:C26, C21:C23, C21:C24, C23:C25

SMILES: N#Cc1ccc([C@@H]([SiH3])c2ccccc2)cc1

Atoms in the order of the SMILES: N11, C4, C24, C21, C23, C25, C20, Si27, C15, C12, C26, C16, C17, C9, C8, C14